**Molecules in contact (computed, gas phase, best geometry found, against the relaxed molecules far apart, from a machine-learned potential, ±0.1 kcal/mol)**

{"pair": "COCN=C=S with CC(C)=O (acetone)", "energy_gained_on_contact_kcal_per_mol": 6.3}